# Calculated bond lengths and angles (gas phase, atoms numbered as in the SMILES, hydrogens last)

## C=CO[C@@H](/C=C/c1ccncc1)S(C)(=O)=O

bond: length (Å)
C1=C2: 1.326
C2-O3: 1.376
O3-C4: 1.397
C4-C5: 1.491
C5=C6: 1.336
C6-C7: 1.467
C7:C8: 1.397
C8:C9: 1.386
C9:N10: 1.338
N10:C11: 1.333
C11:C12: 1.390
C4-S13: 1.824
S13-C14: 1.763
S13=O15: 1.434
S13=O16: 1.434
C12:C7: 1.394

angle: value (degrees)
C1-C2-O3: 120.3
C2-O3-C4: 116.6
O3-C4-C5: 111.2
O3-C4-S13: 110.0
C5-C4-S13: 110.0
C4-C5-C6: 123.3
C5-C6-C7: 125.1
C6-C7-C8: 123.7
C6-C7-C12: 119.4
C8-C7-C12: 116.9
C7-C8-C9: 119.2
C8-C9-N10: 124.1
C9-N10-C11: 116.5
N10-C11-C12: 123.8

## C=CO[C@@H](/C=C\c1ccncc1)S(C)(=O)=O

bond: length (Å)
C1=C2: 1.330
C2-O3: 1.366
O3-C4: 1.411
C4-C5: 1.492
C5=C6: 1.338
C6-C7: 1.471
C7:C8: 1.397
C8:C9: 1.387
C9:N10: 1.337
N10:C11: 1.334
C11:C12: 1.392
C4-S13: 1.813
S13-C14: 1.763
S13=O15: 1.430
S13=O16: 1.435
C12:C7: 1.395

angle: value (degrees)
C1-C2-O3: 127.7
C2-O3-C4: 116.4
O3-C4-C5: 111.2
O3-C4-S13: 105.0
C5-C4-S13: 113.3
C4-C5-C6: 126.3
C5-C6-C7: 126.7
C6-C7-C8: 119.3
C6-C7-C12: 123.3
C8-C7-C12: 117.4
C7-C8-C9: 119.2
C8-C9-N10: 123.8
C9-N10-C11: 116.7
N10-C11-C12: 124.1